Geometry and vibrations, calculated (gas phase, Å, at the energy minimum)

**C=C/N=C\C=C/C1CC1, C8H11N**

Harmonic vibrations (cm^-1): 30, 42, 67, 121, 213, 238, 302, 364, 397, 514, 550, 710, 737, 778, 791, 832, 862, 912, 924, 926, 942, 964, 983, 1000, 1054, 1071, 1080, 1126, 1161, 1203, 1205, 1224, 1284, 1335, 1358, 1413, 1440, 1471, 1475, 1512, 1622, 1658, 1680, 3131, 3136, 3136, 3148, 3152, 3164, 3202, 3208, 3236, 3249, 3262
Zero-point energy: 446 kJ/mol
Entropy at 298.15 K (vibrations below 60 cm^-1 counted as 60): 406.3 J/(mol K)
Rotational constants (GHz): 7.844, 0.554, 0.540

20
C8H11N
C 0.1082 4.4028 -1.2687
H -0.6631 4.9652 -0.7634
H 1.3964 -3.1797 1.1089
C -0.2971 -1.7707 0.8287
C 0.3508 0.2278 -0.5801
H 0.9367 0.5562 -1.4255
C 0.2858 3.1074 -0.9921
N -0.5257 2.4811 -0.0425
C 0.3961 -1.0801 -0.2651
H 0.2792 -3.0639 2.5429
H -0.9199 -1.1778 1.4798
H -1.1085 0.8196 0.9112
H 1.0206 -1.7222 -0.8795
H 0.7269 4.9006 -1.9996
C 0.4117 -2.9381 1.4798
C -0.4573 1.2074 0.1340
C -0.7567 -3.1912 0.5849
H -1.6901 -3.4914 1.0343
H 1.0714 2.5515 -1.4940
H -0.5654 -3.6047 -0.3939

**C=C/N=C\C=C\C1CC1, C8H11N**

Harmonic vibrations (cm^-1): 36, 47, 99, 123, 134, 240, 316, 352, 405, 471, 567, 672, 736, 783, 823, 833, 858, 916, 925, 928, 944, 981, 994, 1027, 1051, 1082, 1107, 1133, 1141, 1185, 1205, 1230, 1281, 1326, 1358, 1415, 1416, 1449, 1473, 1516, 1631, 1661, 1688, 3105, 3131, 3133, 3149, 3156, 3163, 3165, 3204, 3237, 3250, 3264
Zero-point energy: 446 kJ/mol
Entropy at 298.15 K (vibrations below 60 cm^-1 counted as 60): 408.1 J/(mol K)
Rotational constants (GHz): 4.476, 0.632, 0.577

20
C8H11N
H -1.3795 0.3794 2.6315
C -0.7904 1.9507 1.1801
C 0.4376 1.2419 0.7743
C 1.8019 -0.4128 -0.3624
H 2.3605 -3.5282 -2.5860
H -0.6894 3.0267 1.2302
H -2.0900 2.0219 2.9930
N 2.0824 -1.4070 -1.1273
H -2.2289 0.5073 0.2937
H 0.0676 -1.6319 -1.8697
C -2.1564 1.4319 0.8451
H 2.6448 0.0206 0.1729
H -2.9192 2.1581 0.6119
C 1.3578 -3.1271 -2.5816
C -1.6659 1.3519 2.2612
H -0.3728 -0.1254 -0.5988
H 1.3551 1.5766 1.2509
C 1.0762 -2.0332 -1.8675
C 0.5170 0.2231 -0.0951
H 0.5916 -3.6244 -3.1563

**C=C/N=C/C=C\CC, C7H11N**

Harmonic vibrations (cm^-1): 36, 76, 121, 159, 199, 224, 277, 307, 454, 478, 514, 641, 719, 785, 807, 884, 919, 964, 968, 998, 1017, 1035, 1076, 1098, 1171, 1209, 1266, 1296, 1326, 1337, 1369, 1414, 1428, 1456, 1495, 1507, 1515, 1626, 1662, 1699, 3038, 3040, 3045, 3088, 3098, 3120, 3124, 3144, 3166, 3187, 3265
Zero-point energy: 430 kJ/mol
Entropy at 298.15 K (vibrations below 60 cm^-1 counted as 60): 395.5 J/(mol K)
Rotational constants (GHz): 6.621, 0.714, 0.668

19
C7H11N
C -1.1309 4.1764 -0.2409
C 0.7976 -3.0162 -0.8720
H -1.8656 4.7235 -0.8111
H 1.5222 0.5672 1.6132
C -0.0051 -2.2479 0.1771
H -0.8723 0.3705 -0.3624
C 0.8687 -1.3194 0.9598
N -0.1131 2.1287 0.4177
C -0.1378 0.8507 0.2902
H 1.6193 -3.5616 -0.4085
C -1.0608 2.8448 -0.3161
H -0.8228 -1.7127 -0.3019
C 0.8127 0.0218 1.0048
H -1.7420 2.2834 -0.9554
H 1.6474 -1.8020 1.5414
H 1.2228 -2.3336 -1.6063
H -0.4595 -2.9603 0.8696
H 0.1691 -3.7350 -1.3950
H -0.4500 4.7216 0.3958